Vibrations of C=C[C@H](CCl)N/C=C\N, C6H11ClN2 (calculated, gas phase, harmonic)

Frequencies (harmonic, cm-1): 22, 76, 81, 98, 141, 202, 232, 286, 309, 370, 460, 504, 522, 648, 659, 701, 729, 779, 792, 883, 890, 943, 951, 1022, 1045, 1086, 1095, 1147, 1183, 1214, 1251, 1280, 1308, 1311, 1342, 1369, 1412, 1459, 1476, 1500, 1661, 1693, 1734, 2977, 3094, 3144, 3159, 3166, 3212, 3232, 3239, 3496, 3526, 3645
Zero-point energy: 105.4 kcal/mol
Entropy at 298.15 K (vibrations below 60 cm^-1 counted as 60): 430.2 J/(mol K)
Rotational constants (GHz): 1.343, 0.935, 0.579